Relaxed molecules, computed positions (Å). Atoms in the order of the SMILES, hydrogens last

26
C12H13Br
Br -3.636 1.979 -0.092
C -2.165 0.975 0.604
C -0.953 1.528 0.543
C 0.299 0.924 1.099
C 1.307 0.532 0.039
C 0.912 0.178 -1.250
C 1.853 -0.213 -2.198
C 3.202 -0.253 -1.871
C 3.607 0.102 -0.588
C 2.666 0.494 0.356
C -2.563 -0.333 1.165
C -3.094 -1.392 0.237
C -1.754 -1.574 0.882
H -0.851 2.492 0.059
H 0.057 0.056 1.712
H 0.767 1.654 1.764
H -0.136 0.218 -1.517
H 1.530 -0.480 -3.195
H 3.933 -0.553 -2.609
H 4.655 0.081 -0.325
H 2.987 0.775 1.351
H -3.048 -0.279 2.132
H -3.923 -1.988 0.584
H -3.110 -1.148 -0.815
H -1.661 -2.297 1.679
H -0.883 -1.475 0.252

Bonds of each atom but hydrogen, with their lengths:
Br1: C2 1.912
C2: Br1 1.912, C3 1.334, C11 1.478
C3: C2 1.334, C4 1.497, H14 1.083
C4: C3 1.497, C5 1.514, H15 1.090, H16 1.093
C5: C4 1.514, C6 1.394, C10 1.396
C6: C5 1.394, C7 1.392, H17 1.082
C7: C6 1.392, C8 1.389, H18 1.081
C8: C7 1.389, C9 1.391, H19 1.081
C9: C8 1.391, C10 1.389, H20 1.081
C10: C5 1.396, C9 1.389, H21 1.083
C11: C2 1.478, C12 1.505, C13 1.508, H22 1.083
C12: C11 1.505, C13 1.498, H23 1.078, H24 1.080
C13: C11 1.508, C12 1.498, H25 1.080, H26 1.080

Double bond: C2=C3
Aromatic bonds: C5:C6, C5:C10, C6:C7, C7:C8, C8:C9, C9:C10

SMILES: Br/C(=C/Cc1ccccc1)C1CC1

---

27
C9H15O2P
C 1.114 -1.889 3.031
C 1.248 -1.830 1.701
C 2.347 -2.525 0.958
C 0.291 -1.054 0.865
O 0.432 -1.026 -0.344
C -0.854 -0.311 1.525
C -1.687 0.432 0.499
C -0.902 1.562 -0.145
O -0.009 2.123 0.460
P -1.465 2.161 -1.807
C 0.059 3.045 -2.293
C -1.296 0.608 -2.781
H 1.811 -2.455 3.634
H 0.317 -1.377 3.550
H 2.946 -1.804 0.404
H 1.934 -3.216 0.224
H 2.989 -3.072 1.644
H -0.438 0.392 2.247
H -1.466 -1.024 2.079
H -2.554 0.892 0.980
H -2.063 -0.243 -0.267
H -0.042 3.380 -3.325
H 0.939 2.410 -2.197
H 0.184 3.916 -1.655
H -2.130 -0.059 -2.574
H -0.361 0.089 -2.574
H -1.342 0.877 -3.835

Bonds of each atom but hydrogen, with their lengths:
C1: C2 1.338, H13 1.082, H14 1.080
C2: C1 1.338, C3 1.498, C4 1.489
C3: C2 1.498, H15 1.089, H16 1.089, H17 1.087
C4: C2 1.489, O5 1.218, C6 1.516
O5: C4 1.218
C6: C4 1.516, C7 1.516, H18 1.090, H19 1.091
C7: C6 1.516, C8 1.519, H20 1.093, H21 1.088
C8: C7 1.519, O9 1.216, P10 1.854
O9: C8 1.216
P10: C8 1.854, C11 1.828, C12 1.841
C11: P10 1.828, H22 1.090, H23 1.089, H24 1.087
C12: P10 1.841, H25 1.088, H26 1.089, H27 1.089

Double bonds: C1=C2, C4=O5, C8=O9

SMILES: C=C(C)C(=O)CCC(=O)P(C)C

---

11
C3H4BrNO2
O -1.733 0.498 2.112
C -0.931 0.742 1.256
O -0.467 1.976 1.030
C -0.373 -0.345 0.352
N 0.575 0.197 -0.600
C 1.141 -0.524 -1.451
Br 0.881 -2.401 -1.660
H 0.167 1.913 0.298
H 0.098 -1.102 0.982
H -1.210 -0.826 -0.157
H 1.851 -0.127 -2.164

Bonds of each atom but hydrogen, with their lengths:
O1: C2 1.198
C2: O1 1.198, O3 1.338, C4 1.520
O3: C2 1.338, H8 0.970
C4: C2 1.520, N5 1.449, H9 1.092, H10 1.091
N5: C4 1.449, C6 1.251
C6: N5 1.251, Br7 1.906, H11 1.082
Br7: C6 1.906

Double bonds: O1=C2, N5=C6

SMILES: O=C(O)C/N=C\Br

---

19
C7H10N2
C -2.429 1.836 0.526
C -1.686 0.881 1.179
C -0.698 0.484 0.250
C 0.378 -0.526 0.420
C 1.844 -0.134 0.105
C 2.058 -1.559 -0.448
C 0.528 -1.656 -0.630
N -0.827 1.152 -0.896
N -1.880 1.962 -0.701
H -3.280 2.420 0.828
H -1.828 0.515 2.181
H 0.315 -0.956 1.421
H 2.466 0.206 0.930
H 1.858 0.604 -0.695
H 2.404 -2.234 0.333
H 2.685 -1.676 -1.327
H 0.036 -2.605 -0.426
H 0.225 -1.286 -1.607
H -2.168 2.572 -1.443

Bonds of each atom but hydrogen, with their lengths:
C1: C2 1.375, N9 1.350, H10 1.075
C2: C1 1.375, C3 1.413, H11 1.076
C3: C2 1.413, C4 1.486, N8 1.333
C4: C3 1.486, C5 1.550, C7 1.550, H12 1.091
C5: C4 1.550, C6 1.543, H13 1.088, H14 1.089
C6: C5 1.543, C7 1.544, H15 1.089, H16 1.086
C7: C4 1.550, C6 1.544, H17 1.088, H18 1.088
N8: C3 1.333, N9 1.343
N9: C1 1.350, N8 1.343, H19 1.003

Aromatic bonds: C1:C2, C1:N9, C2:C3, C3:N8, N8:N9

SMILES: c1cc(C2CCC2)n[nH]1

---

26
C6H15O4P
C 2.852 0.427 -0.338
C 2.185 0.883 0.950
C 0.843 0.224 1.188
C 0.195 0.628 2.491
O -0.024 0.628 0.092
P -1.044 -0.410 -0.490
O -1.787 -1.201 0.486
O -1.921 0.472 -1.453
C -3.018 1.199 -0.882
O -0.160 -1.238 -1.495
C -0.718 -2.435 -2.050
H 2.222 0.645 -1.197
H 3.033 -0.649 -0.321
H 3.809 0.927 -0.479
H 2.821 0.654 1.808
H 2.036 1.965 0.942
H 0.957 -0.863 1.147
H -0.767 0.131 2.603
H 0.836 0.348 3.327
H 0.045 1.707 2.513
H -3.658 0.527 -0.317
H -3.562 1.635 -1.713
H -2.643 1.989 -0.234
H 0.085 -2.929 -2.585
H -1.096 -3.075 -1.255
H -1.523 -2.187 -2.740

Bonds of each atom but hydrogen, with their lengths:
C1: C2 1.520, H12 1.087, H13 1.091, H14 1.089
C2: C1 1.520, C3 1.514, H15 1.092, H16 1.092
C3: C2 1.514, C4 1.510, O5 1.455, H17 1.094
C4: C3 1.510, H18 1.089, H19 1.090, H20 1.090
O5: C3 1.455, P6 1.567
P6: O5 1.567, O7 1.460, O8 1.573, O10 1.574
O7: P6 1.460
O8: P6 1.573, C9 1.435
C9: O8 1.435, H21 1.086, H22 1.085, H23 1.088
O10: P6 1.574, C11 1.433
C11: O10 1.433, H24 1.084, H25 1.088, H26 1.089

Double bond: P6=O7

SMILES: CC[C@@H](C)OP(=O)(OC)OC

---

26
C9H11BN2O3
N -1.367 3.427 0.145
C -0.511 2.753 0.536
C 0.585 1.921 1.077
N 0.845 2.196 2.486
C 0.178 0.448 0.980
O -0.085 0.146 -0.380
C -0.592 -1.097 -0.664
C -0.722 -2.111 0.277
C -1.246 -3.340 -0.123
C -1.629 -3.558 -1.436
C -1.490 -2.531 -2.369
C -0.977 -1.302 -1.988
B 1.899 2.234 0.198
O 2.755 3.154 0.709
O 2.148 1.632 -0.983
H -0.013 2.385 2.986
H 1.449 3.001 2.582
H 0.997 -0.161 1.368
H -0.716 0.269 1.584
H -0.424 -1.964 1.303
H -1.347 -4.129 0.610
H -2.033 -4.513 -1.736
H -1.790 -2.685 -3.395
H -0.875 -0.490 -2.694
H 3.504 3.315 0.132
H 1.454 1.001 -1.210

Bonds of each atom but hydrogen, with their lengths:
N1: C2 1.158
C2: N1 1.158, C3 1.479
C3: C2 1.479, N4 1.459, C5 1.531, B13 1.612
N4: C3 1.459, H16 1.011, H17 1.011
C5: C3 1.531, O6 1.418, H18 1.092, H19 1.094
O6: C5 1.418, C7 1.372
C7: O6 1.372, C8 1.389, C12 1.394
C8: C7 1.389, C9 1.395, H20 1.078
C9: C8 1.395, C10 1.385, H21 1.082
C10: C9 1.385, C11 1.394, H22 1.079
C11: C10 1.394, C12 1.385, H23 1.080
C12: C7 1.394, C11 1.385, H24 1.081
B13: C3 1.612, O14 1.357, O15 1.349
O14: B13 1.357, H25 0.959
O15: B13 1.349, H26 0.965

Triple bond: N1#C2
Aromatic bonds: C7:C8, C7:C12, C8:C9, C9:C10, C10:C11, C11:C12

SMILES: N#C[C@@](N)(COc1ccccc1)B(O)O

---

21
C7H10O4
C -0.350 -1.703 1.835
O 0.209 -0.572 1.199
C -0.190 0.625 1.825
C 0.198 1.808 0.962
O 0.244 2.918 1.431
C 0.503 1.516 -0.489
C -0.631 0.760 -1.143
O -1.782 0.890 -0.789
C -0.299 -0.155 -2.277
C 0.729 -1.186 -2.088
O 0.997 -0.019 -2.858
H -1.441 -1.656 1.816
H -0.014 -1.775 2.874
H -0.015 -2.580 1.289
H -1.278 0.658 1.945
H 0.273 0.741 2.809
H 1.431 0.951 -0.570
H 0.642 2.462 -1.012
H -1.113 -0.336 -2.966
H 1.241 -1.243 -1.136
H 0.648 -2.103 -2.657

Bonds of each atom but hydrogen, with their lengths:
C1: O2 1.413, H12 1.092, H13 1.094, H14 1.086
O2: C1 1.413, C3 1.409
C3: O2 1.409, C4 1.515, H15 1.095, H16 1.094
C4: C3 1.515, O5 1.206, C6 1.511
O5: C4 1.206
C6: C4 1.511, C7 1.512, H17 1.089, H18 1.090
C7: C6 1.512, O8 1.211, C9 1.494
O8: C7 1.211
C9: C7 1.494, C10 1.468, O11 1.427, H19 1.082
C10: C9 1.468, O11 1.424, H20 1.082, H21 1.082
O11: C9 1.427, C10 1.424

Double bonds: C4=O5, C7=O8

SMILES: COCC(=O)CC(=O)[C@@H]1CO1

---

23
C7H10O5S
C 1.368 -2.491 1.614
S 0.384 -1.037 1.441
O -0.585 -1.273 0.405
O -0.058 -0.605 2.737
C 1.592 0.197 0.833
O 2.328 -0.316 -0.224
C 0.807 1.456 0.594
C -0.018 1.721 -0.429
C -0.295 0.852 -1.599
O 0.536 0.146 -2.146
C -1.690 0.863 -2.124
C -2.785 0.652 -1.169
O -2.530 1.940 -1.719
H 1.783 -2.749 0.645
H 2.148 -2.301 2.345
H 0.689 -3.261 1.972
H 2.265 0.341 1.677
H 1.813 -0.197 -1.045
H 0.862 2.187 1.390
H -0.589 2.640 -0.404
H -1.795 0.528 -3.148
H -3.685 0.170 -1.524
H -2.543 0.533 -0.121

Bonds of each atom but hydrogen, with their lengths:
C1: S2 1.764, H14 1.085, H15 1.086, H16 1.087
S2: C1 1.764, O3 1.438, O4 1.436, C5 1.831
O3: S2 1.438
O4: S2 1.436
C5: S2 1.831, O6 1.386, C7 1.503, H17 1.089
O6: C5 1.386, H18 0.976
C7: C5 1.503, C8 1.341, H19 1.082
C8: C7 1.341, C9 1.484, H20 1.082
C9: C8 1.484, O10 1.220, C11 1.491
O10: C9 1.220
C11: C9 1.491, C12 1.468, O13 1.425, H21 1.083
C12: C11 1.468, O13 1.424, H22 1.081, H23 1.082
O13: C11 1.425, C12 1.424

Double bonds: S2=O3, S2=O4, C7=C8, C9=O10

SMILES: CS(=O)(=O)[C@@H](O)/C=C\C(=O)[C@H]1CO1